Electron affinities of radicals, computed (isolated molecules, 298.15 K, ±1.9 kJ/mol)

radical,anion,electron affinity (kJ/mol)
[O]N1CCN(S)CC1,[O-]N1CCN(S)CC1,82
ON1CCN([S])CC1,ON1CCN([S-])CC1,144
[NH]c1ncsn1,[NH-]c1ncsn1,217
[CH2]C(=O)CCOC=O,[CH2-]C(=O)CCOC=O,218
CC(=O)[CH]COC=O,CC(=O)[CH-]COC=O,237
C[Si](C)(C)NC([NH])=O,C[Si](C)(C)NC([NH-])=O,268
C[Si](C)(C)[N]C(N)=O,C[Si](C)(C)[N-]C(N)=O,281